Computed electron affinities of radicals (gas phase, 298.15 K, machine-learned potential, ±0.5 kcal/mol)

| radical | anion | electron affinity (kcal/mol) |
| --- | --- | --- |
| O=C1[CH]C(O)CCN1F | O=C1[CH-]C(O)CCN1F | 55.4 |
| [O]C1CCN(F)C(=O)C1 | O=C1CC([O-])CCN1F | 63.3 |
| COC(=O)[CH]C(=O)O | COC(=O)[CH-]C(=O)O | 71.1 |
| COC(=O)CC([O])=O | COC(=O)CC(=O)[O-] | 87.3 |